**Isomers, computed (gas phase, 298.15 K)**

**C9H11N5O3 (±0.012 eV)**

| isomer | ΔH relative to the lowest isomer listed (eV) |
| --- | --- |
| C[C@@]1(OC[N+](=O)[O-])N[C@@H](C#N)[C@@H](C#N)[C@@H]2N[C@@H]21 | 0.020 |
| C[C@@]1(OC[N+](=O)[O-])N[C@@H](C#N)[C@@H](C#N)[C@@H]2N[C@H]21 | 1.670 |
| C[C@@]1(OC[N+](=O)[O-])N[C@@H](C#N)[C@@H](C#N)[C@H]2N[C@H]21 | 0.037 |
| C[C@@]1(OC[N+](=O)[O-])N[C@@H](C#N)[C@H](C#N)[C@H]2N[C@H]21 | 0.000 |

**C8H14O3S (±0.01 eV)**

| isomer | ΔH relative to the lowest isomer listed (eV) |
| --- | --- |
| C=CO[C@@H](/C=C\CCO)[S@@](C)=O | 0.000 |
| C=CO[C@@H](/C=C/CCO)[S@@](C)=O | 0.081 |
| C=CO[C@@H](/C=C/CCO)[S@](C)=O | 0.179 |
| C=CO[C@@H](/C=C\CCO)[S@](C)=O | 0.187 |

**C11H13NO4 (±0.03 eV)**

| isomer | ΔH relative to the lowest isomer listed (eV) |
| --- | --- |
| COC(=O)[C@@H](N)C(=O)OCc1ccccc1 | 0.609 |
| COC(=O)COc1cccc(NC(C)=O)c1 | 0.619 |
| COC/C=C(\O)Cc1ccc([N+](=O)[O-])cc1 | 4.346 |
| COc1ccc(/C(CCC(=O)O)=N/O)cc1 | 2.051 |
| CC(=O)O[C@@H](CO)NC(=O)c1ccccc1 | 0.000 |

**C7H8ClF3 (±0.02 eV)**

| isomer | ΔH relative to the lowest isomer listed (eV) |
| --- | --- |
| FC(F)(F)C1=CCC[C@@H]1CCl | 0.191 |
| FC(F)(F)[C@@H]1C=CCC[C@H]1Cl | 0.000 |

**C10H17NO2 (±0.01 eV)**

| isomer | ΔH relative to the lowest isomer listed (eV) |
| --- | --- |
| COC(=O)[C@@H]1C=CCC[C@H]1N(C)C | 0.000 |
| COC(=O)[C@@H]1C=CCC[C@@H]1N(C)C | 0.050 |

**C9H15F2NO (±0.01 eV)**

| isomer | ΔH relative to the lowest isomer listed (eV) |
| --- | --- |
| FC(F)[C@@H]1C[C@H]2OCCC[C@H]2CN1 | 0.068 |
| FC(F)[C@@H]1C[C@@H]2OCCC[C@H]2CN1 | 0.000 |
| FC(F)[C@@H]1C[C@H]2OCCC[C@@H]2CN1 | 0.279 |
| FC(F)[C@@H]1C[C@@H]2OCCC[C@@H]2CN1 | 0.137 |

**C14H13N (±0.011 eV)**

| isomer | ΔH relative to the lowest isomer listed (eV) |
| --- | --- |
| N#Cc1ccc(/C=C/C=C/C2CC2)cc1 | 0.000 |
| N#Cc1ccc(/C=C\C=C\C2CC2)cc1 | 0.041 |
| N#Cc1ccc(/C=C\C=C/C2CC2)cc1 | 0.097 |
| N#Cc1ccc(/C=C/C=C\C2CC2)cc1 | 0.067 |

**C17H16O (±0.03 eV)**

| isomer | ΔH relative to the lowest isomer listed (eV) |
| --- | --- |
| CC(=O)c1cccc(/C=C/c2ccc(C)cc2)c1 | 0.117 |
| O=C=C(CCc1ccccc1)Cc1ccccc1 | 0.813 |
| c1ccc(C[C@@H]2[C@@H]3[C@H](Oc4ccccc4)[C@H]23)cc1 | 2.533 |
| Cc1ccc(CC(=O)/C=C/c2ccccc2)cc1 | 0.330 |
| CCc1cc2ccc(Cc3ccccc3)cc2o1 | 0.000 |